Reaction enthalpies from bond strengths (calculated, isolated molecules, 298.15 K, bond dissociation enthalpies in kJ/mol, ±3 kJ/mol)

CN(C)CNC(=O)c1cccc(O)c1 + ClCl (chlorine) → CN(CCl)CNC(=O)c1cccc(O)c1 + Cl (hydrogen chloride): ΔH -131.4 kJ/mol
  broken: C-H in CN(C)CNC(=O)c1cccc(O)c1 384.5, Cl-Cl in ClCl (chlorine) 242.0
  formed: C-Cl in CN(CCl)CNC(=O)c1cccc(O)c1 326.8, H-Cl in Cl (hydrogen chloride) 431.1